# Geometry, calculated (isolated molecules, Å, at the energy minimum)

26
C7H15NO3
H -1.67 2.08 1.17
H 0.49 0.94 1.32
H 0.50 1.03 -2.90
C 0.92 -1.83 -1.02
C -1.62 1.06 1.56
C -0.47 0.22 -0.47
H 2.29 0.14 0.27
C -0.39 0.35 1.04
H -0.38 -0.50 -3.06
C 0.55 -0.04 -2.70
H 1.93 1.48 -0.83
O -0.30 -0.95 1.62
H 1.37 -0.45 -3.29
H -2.52 0.51 1.29
H -0.29 -0.83 2.57
H 2.88 0.09 -1.38
N -2.73 0.62 3.58
H 0.03 -2.35 -1.36
O -2.68 0.68 4.74
C 2.04 0.39 -0.76
H 1.77 -2.19 -1.61
H -0.68 1.22 -0.86
O -1.54 1.13 2.99
C 0.76 -0.32 -1.22
H 1.09 -2.08 0.02
H -1.33 -0.40 -0.71
SMILES: CC(C)(C)C[C@H](O)CON=O

23
C7H14O2
H -0.37 -2.58 -0.01
H 1.08 2.32 -1.13
H -2.49 -1.64 -1.20
H 1.43 -0.33 0.34
H -1.35 -2.60 1.45
C 2.96 1.85 -0.31
H 0.20 -1.78 1.46
H -3.35 -1.60 0.34
H 1.83 0.89 -1.81
C 1.64 1.41 -0.87
C -0.68 -1.99 0.85
H -1.60 -0.11 1.28
C -2.68 -1.04 -0.31
C 0.84 0.55 0.10
C -1.37 -0.71 0.40
H 1.40 1.45 1.70
H -0.28 -0.43 -1.43
H 3.62 2.41 -1.00
O 3.33 1.64 0.82
H -1.03 1.03 -0.81
H -3.20 -0.13 -0.63
C -0.48 0.13 -0.52
O 0.55 1.27 1.29
SMILES: CC(C)C[C@H](O)CC=O

22
C6H14OS
C -1.33 0.36 0.36
C 2.23 -1.13 -0.17
H -2.32 1.93 -0.74
H -1.88 -0.46 -0.10
H 0.65 0.63 1.17
H -3.04 1.07 1.49
C 0.08 -0.15 0.66
O 0.10 -1.59 -1.23
H -0.70 2.35 -0.20
C -2.02 0.74 1.67
H 3.34 -0.58 -2.19
H 0.02 -1.00 1.35
H -0.93 1.27 -1.57
H -1.48 1.56 2.16
S 3.18 -1.76 -1.58
H 2.81 -0.37 0.36
H 0.66 -1.96 -1.91
H -2.05 -0.10 2.36
H 2.11 -1.99 0.50
C -1.31 1.54 -0.59
C 0.86 -0.60 -0.56
H 1.02 0.26 -1.23
SMILES: CC(C)C[C@H](O)CS

27
C7H16O3S
H 0.17 1.46 -2.19
C -1.36 2.07 -0.83
H 0.01 -0.96 -1.83
S 1.81 -1.47 2.13
C 0.64 -0.96 3.35
O 2.79 -0.42 2.01
H -0.02 -2.11 0.82
O 1.71 0.51 -0.42
H 0.23 0.01 3.09
H -1.30 0.07 -3.65
C 0.55 -0.13 0.06
H -0.14 -1.71 3.43
C 0.88 -1.52 0.62
H 1.52 -2.06 -0.08
C -0.42 -0.26 -1.10
O 2.23 -2.80 2.45
H 0.09 0.47 0.85
H -0.64 2.37 -0.06
H 2.36 0.50 0.29
C -1.71 0.79 -2.95
H -1.66 2.97 -1.36
H -1.35 -0.72 -0.72
C -0.76 1.05 -1.79
H -1.93 1.70 -3.49
H 1.20 -0.90 4.28
H -2.66 0.38 -2.58
H -2.24 1.66 -0.34
SMILES: CC(C)C[C@H](O)CS(C)(=O)=O

16
C4H7N3O2
H 0.52 1.97 -0.10
N -2.47 0.00 2.65
C 1.58 -0.55 -1.75
C 0.04 -0.55 0.22
O 1.19 1.44 -0.55
H 2.43 -0.79 -1.11
N -1.63 -0.63 1.96
C 0.56 0.25 -0.97
H 1.94 0.04 -2.59
H -0.39 -1.50 -0.09
H 0.87 -0.78 0.90
H 1.15 -1.47 -2.12
N -3.24 0.49 3.30
C -0.99 0.20 1.01
O -1.26 1.38 0.87
H -0.29 0.49 -1.62
SMILES: C[C@H](O)CC(=O)N=[N+]=[N-]